One bond to hydrogen stretched or pressed: calculated positions (bohr) and forces (hartree/bohr, ±0.00018); atoms in the order of the SMILES, hydrogens last

| molecule | bond | relaxed length (bohr) | length (bohr) | force on H, away from its neighbour (hartree/bohr) | energy above the relaxed shape (hartree) |
| --- | --- | --- | --- | --- | --- |
| COC(=O)[C@@H]1CC[C@H]1c1ccco1 | C11–H24 | 2.032 | 2.641 | -0.0971 | 0.0398 |
| CC(=O)c1cccc(CC(=O)O)c1 | C6–H18 | 2.043 | 1.879 | 0.0759 | 0.0057 |
| O=C1OC[C@@H]1C1CC1 | C4–H10 | 2.052 | 1.887 | 0.0743 | 0.0057 |
| C=CO[C@@H](C#CC)/C=C\O | C1–H12 | 2.036 | 1.873 | 0.0777 | 0.0058 |
| COc1cccc(/C=C/OC(F)(F)F)c1 | C4–H19 | 2.041 | 2.245 | -0.0546 | 0.0062 |
| CC(C)(C)C[C@@](O)(C#N)[Si](C)(C)C | C11–H27 | 2.063 | 1.899 | 0.0713 | 0.0054 |
| NC(=O)C[C@@H](C=O)CO | N1–H11 | 1.900 | 2.280 | -0.0974 | 0.0227 |

**COC(=O)[C@@H]1CC[C@H]1c1ccco1**

25
positions, forces
C 3.941 -2.281 -5.955 0.0001 -0.0002 0.0000
O 1.698 -2.036 -4.461 -0.0001 0.0002 0.0000
C 1.545 0.130 -3.148 0.0005 -0.0003 -0.0003
O 3.158 1.741 -3.197 -0.0003 0.0000 0.0000
C -0.865 0.319 -1.679 0.0000 0.0004 0.0003
C -2.766 2.383 -2.522 0.0002 -0.0002 -0.0002
C -3.283 2.931 0.292 0.0000 0.0003 0.0005
C -0.709 1.685 0.910 -0.0002 0.0003 -0.0001
C -0.425 0.147 3.215 0.0000 -0.0009 0.0008
C 1.347 0.057 5.069 0.0042 0.0011 0.0028
C 0.576 -1.895 6.780 0.0414 -0.0250 0.0724
C -1.603 -2.839 5.832 -0.0012 -0.0049 0.0047
O -2.249 -1.626 3.659 0.0006 0.0004 0.0003
H 3.797 -4.109 -6.869 0.0000 0.0002 0.0001
H 4.040 -0.776 -7.348 -0.0001 0.0001 0.0000
H 5.606 -2.195 -4.756 0.0000 0.0000 -0.0001
H -1.774 -1.515 -1.507 0.0000 -0.0002 -0.0002
H -1.767 3.941 -3.418 0.0000 0.0000 0.0000
H -4.333 1.782 -3.704 0.0000 0.0000 0.0000
H -4.829 1.778 1.008 0.0000 0.0000 0.0000
H -3.551 4.884 0.873 0.0001 -0.0002 -0.0001
H 0.810 3.072 0.825 0.0000 0.0000 0.0000
H 2.999 1.235 5.190 0.0000 0.0001 0.0000
H 1.796 -2.688 8.984 -0.0453 0.0288 -0.0809
H -2.870 -4.304 6.439 0.0002 0.0002 0.0000

**CC(=O)c1cccc(CC(=O)O)c1**

23
positions, forces
C 5.568 2.510 1.084 -0.0001 -0.0007 0.0001
C 4.412 0.444 2.670 0.0001 0.0005 -0.0006
O 5.400 -0.244 4.622 0.0002 -0.0002 0.0003
C 2.005 -0.748 1.787 -0.0001 -0.0002 0.0003
C 0.937 -2.666 3.254 0.0006 0.0008 -0.0009
C -1.298 -3.800 2.499 0.0292 0.0535 -0.0409
C -2.490 -3.025 0.282 0.0015 0.0008 -0.0003
C -1.440 -1.128 -1.203 -0.0006 -0.0003 0.0001
C -2.742 -0.232 -3.579 0.0004 0.0005 -0.0003
C -3.984 2.284 -3.084 0.0000 0.0004 0.0000
O -2.979 4.308 -3.327 -0.0002 -0.0006 0.0000
O -6.370 2.015 -2.237 0.0003 0.0001 0.0000
C 0.810 0.006 -0.433 0.0005 0.0002 0.0002
H 6.032 1.801 -0.794 -0.0001 0.0002 0.0002
H 7.271 3.174 2.011 0.0003 0.0001 0.0001
H 4.246 4.071 0.851 -0.0002 0.0002 -0.0001
H 1.893 -3.230 4.968 -0.0002 0.0001 -0.0003
H -2.062 -5.164 3.542 -0.0308 -0.0551 0.0421
H -4.243 -3.903 -0.297 -0.0002 -0.0002 0.0000
H -4.155 -1.596 -4.178 -0.0003 -0.0002 0.0000
H -1.372 0.046 -5.087 -0.0002 0.0000 0.0001
H -6.977 3.695 -1.865 -0.0001 0.0000 -0.0001
H 1.602 1.501 -1.580 0.0000 0.0001 -0.0001

**O=C1OC[C@@H]1C1CC1**

16
positions, forces
O -1.129 2.944 -3.470 0.0002 0.0005 0.0001
C -1.255 0.818 -2.760 -0.0004 -0.0003 -0.0004
O -3.285 -0.772 -2.902 0.0000 0.0010 -0.0008
C -1.886 -2.798 -1.636 0.0311 0.0148 -0.0619
C 0.455 -1.099 -1.452 0.0003 0.0000 -0.0005
C 1.375 -0.398 1.139 -0.0003 -0.0003 -0.0006
C -0.188 1.302 2.792 -0.0002 0.0001 0.0006
C 2.251 2.245 1.678 0.0001 -0.0002 0.0002
H -1.750 -4.440 -2.857 0.0009 0.0003 -0.0012
H -2.699 -3.217 0.014 -0.0322 -0.0162 0.0650
H 2.003 -1.681 -2.676 0.0003 0.0002 -0.0002
H 2.386 -1.896 2.093 0.0002 -0.0001 0.0002
H -1.921 2.061 2.020 0.0001 0.0000 0.0000
H -0.246 0.895 4.789 0.0000 0.0001 -0.0002
H 3.849 2.475 2.923 -0.0001 0.0000 -0.0001
H 2.110 3.601 0.161 -0.0001 0.0001 -0.0002

**C=CO[C@@H](C#CC)/C=C\O**

20
positions, forces
C -3.813 0.748 -3.206 -0.0317 0.0666 0.0079
C -3.437 2.233 -1.214 -0.0007 0.0022 0.0010
O -2.027 1.732 0.883 -0.0004 0.0004 -0.0006
C -0.908 -0.725 1.058 -0.0002 -0.0001 -0.0002
C 1.202 -1.004 -0.724 -0.0010 0.0001 0.0008
C 2.968 -1.257 -2.139 0.0010 0.0000 -0.0009
C 5.106 -1.522 -3.859 0.0002 -0.0001 0.0004
C -0.050 -1.161 3.730 0.0001 0.0001 -0.0001
C -0.131 0.446 5.676 0.0000 -0.0001 -0.0003
O -1.008 2.842 5.721 0.0003 -0.0001 0.0008
H -5.022 1.439 -4.693 -0.0002 0.0011 0.0005
H -3.016 -0.934 -3.418 0.0330 -0.0698 -0.0085
H -4.274 4.089 -1.060 0.0002 -0.0003 0.0002
H -2.373 -2.107 0.579 0.0001 -0.0002 -0.0001
H 6.884 -1.462 -2.825 -0.0002 0.0000 -0.0001
H 5.109 0.004 -5.236 0.0000 0.0001 -0.0001
H 5.006 -3.306 -4.874 0.0000 -0.0002 -0.0001
H 0.761 -3.001 4.078 0.0000 -0.0002 0.0001
H 0.573 -0.136 7.502 -0.0001 0.0000 0.0001
H -1.617 3.225 4.046 -0.0002 0.0002 -0.0007

**COc1cccc(/C=C/OC(F)(F)F)c1**

24
positions, forces
C 4.566 0.609 -4.474 0.0001 0.0005 -0.0004
O 4.872 2.561 -2.675 0.0000 -0.0003 -0.0002
C 3.312 2.529 -0.638 0.0023 0.0019 -0.0010
C 3.695 4.470 1.116 0.0358 0.0338 -0.0083
C 2.214 4.572 3.265 0.0017 0.0019 0.0001
C 0.342 2.768 3.691 0.0006 -0.0001 -0.0010
C -0.061 0.848 1.941 -0.0005 -0.0005 0.0001
C -2.079 -0.986 2.428 -0.0002 0.0001 0.0004
C -3.090 -2.496 0.694 -0.0001 -0.0001 -0.0002
O -4.943 -4.207 1.418 0.0002 0.0001 -0.0001
C -6.273 -5.244 -0.485 -0.0003 0.0003 0.0000
F -7.948 -6.797 0.501 0.0000 -0.0001 0.0001
F -7.483 -3.513 -1.860 0.0001 0.0000 0.0000
F -4.807 -6.543 -2.076 0.0002 -0.0002 -0.0001
C 1.456 0.722 -0.231 -0.0001 0.0003 0.0009
H 2.675 0.643 -5.297 0.0001 -0.0001 0.0000
H 4.919 -1.240 -3.634 -0.0001 -0.0003 0.0001
H 5.955 0.969 -5.939 -0.0002 0.0000 0.0002
H 5.311 5.977 0.720 -0.0393 -0.0368 0.0093
H 2.515 6.063 4.627 -0.0001 -0.0001 0.0000
H -0.812 2.865 5.372 -0.0003 0.0000 0.0004
H -2.823 -1.081 4.332 0.0001 0.0000 -0.0004
H -2.574 -2.544 -1.279 0.0000 0.0000 0.0002
H 1.202 -0.810 -1.552 0.0000 -0.0001 -0.0001

**CC(C)(C)C[C@@](O)(C#N)[Si](C)(C)C**

34
positions, forces
C -1.500 -4.220 4.223 0.0008 -0.0006 0.0000
C -2.411 -2.183 2.389 -0.0001 0.0006 -0.0003
C -3.798 -0.149 3.904 0.0007 -0.0001 0.0006
C -4.242 -3.384 0.505 0.0000 0.0004 0.0001
C -0.035 -1.086 1.096 0.0002 0.0004 0.0004
C -0.263 0.362 -1.413 0.0003 -0.0004 0.0001
O -0.580 -1.305 -3.523 0.0005 0.0004 -0.0003
C -2.276 2.269 -1.421 -0.0006 0.0006 0.0001
N -3.774 3.866 -1.505 0.0003 -0.0003 0.0000
Si 2.837 2.134 -2.162 -0.0011 -0.0010 0.0004
C 5.427 -0.244 -2.032 -0.0574 -0.0279 0.0213
C 2.493 3.502 -5.376 0.0003 -0.0008 -0.0004
C 3.261 4.660 0.254 0.0006 -0.0002 0.0006
H -0.578 -5.766 3.214 -0.0003 0.0004 0.0003
H -0.149 -3.442 5.575 -0.0002 0.0000 -0.0003
H -3.085 -4.998 5.284 -0.0002 -0.0001 0.0001
H -2.539 0.684 5.312 -0.0004 -0.0002 -0.0004
H -5.393 -0.988 4.903 -0.0002 0.0000 0.0001
H -4.519 1.361 2.713 -0.0001 0.0001 -0.0003
H -3.328 -4.874 -0.591 0.0001 -0.0001 -0.0001
H -5.817 -4.245 1.517 -0.0002 -0.0001 0.0001
H -5.054 -1.978 -0.771 0.0001 -0.0002 0.0001
H 1.266 -2.632 0.674 0.0001 -0.0002 -0.0002
H 0.917 0.120 2.481 -0.0002 -0.0001 -0.0001
H -2.129 -2.223 -3.309 -0.0005 -0.0004 0.0000
H 5.733 -0.946 -0.119 -0.0014 -0.0004 0.0002
H 7.055 0.525 -2.635 0.0611 0.0291 -0.0225
H 4.994 -1.849 -3.250 -0.0013 -0.0002 0.0007
H 4.172 4.580 -5.894 0.0000 0.0000 -0.0001
H 2.218 2.011 -6.772 0.0001 0.0005 0.0004
H 0.871 4.768 -5.464 -0.0004 0.0004 0.0000
H 3.479 3.893 2.156 -0.0001 0.0001 -0.0004
H 1.656 5.951 0.259 -0.0003 0.0003 0.0000
H 4.954 5.759 -0.168 -0.0002 0.0000 0.0000

**NC(=O)C[C@@H](C=O)CO**

18
positions, forces
N 2.452 -3.573 0.934 0.0176 0.0413 0.0802
C 0.384 -2.852 -0.374 0.0014 0.0029 0.0058
O 0.036 -3.434 -2.587 0.0002 -0.0010 -0.0022
C -1.510 -1.248 1.055 -0.0002 -0.0003 0.0000
C -1.079 1.581 0.637 0.0001 -0.0005 -0.0002
C 0.977 2.632 2.288 -0.0011 0.0000 -0.0011
O 2.285 1.386 3.693 0.0013 0.0000 0.0019
C -0.500 2.238 -2.140 -0.0004 0.0000 0.0001
O -2.326 1.240 -3.786 -0.0001 0.0008 0.0002
H 3.837 -4.448 -0.024 0.0026 0.0000 0.0005
H 2.944 -2.507 2.888 -0.0218 -0.0426 -0.0849
H -1.443 -1.662 3.070 -0.0002 -0.0001 -0.0003
H -3.365 -1.748 0.331 -0.0002 0.0002 0.0000
H -2.813 2.592 1.140 0.0001 0.0001 0.0000
H 1.276 4.691 2.147 0.0002 -0.0002 0.0002
H 1.387 1.552 -2.632 0.0004 -0.0002 0.0000
H -0.506 4.284 -2.375 -0.0001 0.0002 -0.0001
H -1.955 -0.544 -3.940 0.0002 -0.0006 0.0001